# Calculated conformers of CC(C)(C)CNC(=O)Cc1ccc(N)cc1 (isolated molecules, atoms numbered as in the SMILES, hydrogens last, machine-learned potential, ±0.4 kJ/mol)

| conformer | shape | energy above the lowest (kJ/mol) |
| --- | --- | --- |
| 1 | C1-C2-C5-N6 60°; C2-C5-N6-C7 102°; C5-N6-C7-O8 4°; N6-C7-C9-C10 16°; C7-C9-C10-C11 -97° | 0.0 |
| 2 | C1-C2-C5-N6 61°; C2-C5-N6-C7 102°; C5-N6-C7-O8 3°; N6-C7-C9-C10 6°; C7-C9-C10-C11 84° | 0.1 |
| 3 | C1-C2-C5-N6 60°; C2-C5-N6-C7 98°; C5-N6-C7-O8 9°; N6-C7-C9-C10 71°; C7-C9-C10-C11 -106° | 3.9 |